**Calculated conformers of CC(=O)c1ccc(C=O)nn1 (gas phase, atoms numbered as in the SMILES, hydrogens last, ±0.4 kJ/mol)**

conformer: shape | energy above the lowest (kJ/mol)
- 1: C1-C2-C4-C5 180°; C6-C7-C8-O9 0° | 0.00
- 2: C1-C2-C4-C5 180°; C6-C7-C8-O9 180° | 22.75
- 3: C1-C2-C4-C5 1°; C6-C7-C8-O9 0° | 29.18